Electron affinities of radicals (computed, isolated molecules, 298.15 K, ±3 kJ/mol):

radical: anion, electron affinity (kJ/mol)
[CH2]C(=O)Oc1ccc2cc(C)oc2c1: [CH2-]C(=O)Oc1ccc2cc(C)oc2c1, 208.3
[CH2]C(=O)Oc1ccc2cc(CN)oc2c1: [CH2-]C(=O)Oc1ccc2cc(CN)oc2c1, 215.8
CC(=O)Oc1ccc2cc(C[NH])oc2c1: CC(=O)Oc1ccc2cc(C[NH-])oc2c1, 123.2
[CH2]C(=O)Oc1ccc2cc(CO)oc2c1: [CH2-]C(=O)Oc1ccc2cc(CO)oc2c1, 221.2
CC(=O)Oc1ccc2cc(C[O])oc2c1: CC(=O)Oc1ccc2cc(C[O-])oc2c1, 237.6
[CH2]C(=O)Oc1ccc2cc(N)oc2c1: [CH2-]C(=O)Oc1ccc2cc(N)oc2c1, 203.6
CC(=O)Oc1ccc2cc([NH])oc2c1: CC(=O)Oc1ccc2cc([NH-])oc2c1, 194.9
[CH2]C(=O)Oc1ccc2cc(S(C)(=O)=O)oc2c1: [CH2-]C(=O)Oc1ccc2cc(S(C)(=O)=O)oc2c1, 247.0
[CH2]S(=O)(=O)c1cc2ccc(OC(C)=O)cc2o1: [CH2-]S(=O)(=O)c1cc2ccc(OC(C)=O)cc2o1, 260.1
[CH2]C(=O)c1cc2ccc(C(=O)O)cc2o1: [CH2-]C(=O)c1cc2ccc(C(=O)O)cc2o1, 242.7
CC(=O)c1cc2ccc(C([O])=O)cc2o1: CC(=O)c1cc2ccc(C(=O)[O-])cc2o1, 374.0